Conformers (calculated, gas phase, atoms numbered as in the SMILES, hydrogens last, from a machine-learned potential, ±0.004 eV):

O=C(Cc1ccncc1)C(O)O

conformer: shape | ΔE (eV)
- 1: O1-C2-C3-C4 121°; C2-C3-C4-C5 -71°; O1-C2-C10-O11 -3°; C2-C10-O11-H20 17°; C2-C10-O12-H21 -170°; hydrogen bond O11-H···O1 2.06 Å | 0.000
- 2: O1-C2-C3-C4 74°; C2-C3-C4-C5 109°; O1-C2-C10-O11 -1°; C2-C10-O11-H20 -2°; C2-C10-O12-H21 76°; hydrogen bond O11-H···O1 2.00 Å | 0.038
- 3: O1-C2-C3-C4 -1°; C2-C3-C4-C5 94°; O1-C2-C10-O11 -117°; C2-C10-O11-H20 89°; C2-C10-O12-H21 -7°; hydrogen bond O12-H···O1 1.98 Å | 0.059

CC(C)(C)CN(C[C@@H]1CCCC[C@@H]2OCC[C@@H]12)c1nnsc1C#N

- 1: C1-C2-C5-N6 -62°; C2-C5-N6-C7 96°; C5-N6-C7-C8 102°; N6-C7-C8-C9 -53°; C5-N6-C18-N19 -8° | 0.000
- 2: C1-C2-C5-N6 63°; C2-C5-N6-C7 99°; C5-N6-C7-C8 74°; N6-C7-C8-C9 -179°; C5-N6-C18-N19 -3° | 0.030
- 3: C1-C2-C5-N6 63°; C2-C5-N6-C7 -97°; C5-N6-C7-C8 -77°; N6-C7-C8-C9 -59°; C5-N6-C18-N19 -175° | 0.097
- 4: C1-C2-C5-N6 -62°; C2-C5-N6-C7 91°; C5-N6-C7-C8 107°; N6-C7-C8-C9 -57°; C5-N6-C18-N19 170° | 0.110
- 5: C1-C2-C5-N6 64°; C2-C5-N6-C7 99°; C5-N6-C7-C8 66°; N6-C7-C8-C9 -162°; C5-N6-C18-N19 -18° | 0.173

CC(C)(C)CN(C[C@@H]1CCCC[C@@H]2OCC[C@H]12)c1nnsc1C#N

- 1: C1-C2-C5-N6 -59°; C2-C5-N6-C7 103°; C5-N6-C7-C8 65°; N6-C7-C8-C9 -179°; C5-N6-C18-N19 -15° | 0.000
- 2: C1-C2-C5-N6 60°; C2-C5-N6-C7 97°; C5-N6-C7-C8 76°; N6-C7-C8-C9 -167°; C5-N6-C18-N19 171° | 0.013
- 3: C1-C2-C5-N6 60°; C2-C5-N6-C7 98°; C5-N6-C7-C8 75°; N6-C7-C8-C9 -165°; C5-N6-C18-N19 172° | 0.096
- 4: C1-C2-C5-N6 -60°; C2-C5-N6-C7 93°; C5-N6-C7-C8 106°; N6-C7-C8-C9 -59°; C5-N6-C18-N19 -6° | 0.155